# Reaction enthalpies from bond strengths (computed, gas phase, 298.15 K, bond dissociation enthalpies in kcal/mol, ±0.5 kcal/mol)

CCC=CC(=O)OC + BrBr -> COC(=O)C=CCCBr + Br; broken C-H in CCC=CC(=O)OC 102.1, Br-Br in BrBr 46.0; formed C-Br in COC(=O)C=CCCBr 70.9, H-Br in Br 87.2; ΔH 148.1 - 158.1 = -10.0 kcal/mol

CCC=CC(N)=O + Br -> CCC=CBr + NC=O; broken C-C in CCC=CC(N)=O 100.4, Br-H in Br 87.2; formed C-Br in CCC=CBr 81.3, C-H in NC=O 93.8; ΔH 187.6 - 175.1 = 12.5 kcal/mol

CCC=CCC + OO -> O + CCC=CCCO; broken H-C in CCC=CCC 101.5, O-O in OO 50.1; formed H-O in O 118.6, C-O in CCC=CCCO 95.7; ΔH 151.6 - 214.3 = -62.7 kcal/mol